# Computed isomers of C5H10O3S (gas phase, 298.15 K, ±0.8 kJ/mol)

isomer	enthalpy above the lowest of these (kJ/mol)
C[S@](=O)[C@H](C=O)CCO	1.9
C[S@](=O)[C@@H](C=O)CCO	0.0